Isomers, calculated (isolated molecules, 298.15 K, ±1.2 kJ/mol)

C15H25NO2Si

isomer: ΔH relative to the lowest isomer listed (kJ/mol)
CC(C)(C)c1cc([Si](C)(C)C)ccc1OC/C=N\O: 0
CC(C)(C)c1cc([Si](C)(C)C)ccc1OC/C=N/O: 3

C14H20O2S

CC(C)(C)c1cccc(/C=C/CS(C)(=O)=O)c1: 0
CC(C)(C)c1cccc(/C=C\CS(C)(=O)=O)c1: 3

C8H11FO2

O=C(O)C[C@H]1C=CCC[C@@H]1F: 0
O=C(O)C[C@H]1CCC=C1CF: 23